# Reaction enthalpies from bond strengths (computed, gas phase, 298.15 K, bond dissociation enthalpies in kJ/mol, from a machine-learned potential, ±3 kJ/mol)

NCCCC(CCO)Cc1ccccc1 + [H][H] → Cc1ccccc1 + NCCCCCCO
Broken: C-C in NCCCC(CCO)Cc1ccccc1 304, H-H in [H][H] 435
Formed: C-H in Cc1ccccc1 375, C-H in NCCCCCCO 404
ΔH = 739 - 779 = -40 kJ/mol